Calculated forces (eV/Å, ±0.009) and positions (Å), distorted molecules. Atoms in the order of the SMILES, hydrogens last

# O[C@H](COc1ccccc1)[C@H](O)OC(F)(F)F

Energy above the relaxed shape: 1.538 eV

atom,Fx (eV/Å),Fy (eV/Å),Fz (eV/Å),x (Å),y (Å),z (Å)
O1,0.821,-2.468,0.820,-2.283,2.032,-1.004
C2,-0.339,0.832,-2.203,-1.578,0.854,-1.496
C3,-1.210,-0.018,0.351,-1.345,-0.128,-0.410
O4,1.323,0.988,0.639,-0.443,0.371,0.502
C5,-0.263,2.811,-2.501,-0.031,-0.419,1.549
C6,-0.954,-4.350,2.796,-0.601,-1.581,1.770
C7,-1.387,-2.453,0.060,-0.183,-2.317,2.906
C8,0.813,2.654,-0.919,0.794,-1.914,3.762
C9,-0.437,1.370,-3.079,1.380,-0.665,3.521
C10,1.450,-1.763,4.062,0.964,0.088,2.315
C11,1.543,-0.573,4.532,-0.248,1.289,-2.160
O12,2.202,4.404,-3.261,-0.510,2.174,-3.090
O13,1.266,-1.197,-0.891,0.379,0.154,-2.676
C14,-3.200,-1.215,0.288,1.772,0.176,-2.765
F15,0.577,1.067,0.103,2.071,-0.947,-3.421
F16,0.534,-0.378,0.052,2.193,1.269,-3.393
F17,0.840,0.293,-0.044,2.276,0.118,-1.550
H18,0.014,1.035,-1.203,-2.278,2.643,-1.709
H19,0.598,0.644,1.226,-2.175,0.341,-2.336
H20,-0.429,-0.401,0.345,-2.317,-0.239,0.051
H21,0.176,-0.522,-0.430,-1.022,-1.074,-0.798
H22,-0.411,0.128,-0.721,-1.411,-2.027,1.250
H23,0.283,1.557,-0.995,-0.630,-3.330,3.197
H24,0.213,-1.211,1.294,1.154,-2.450,4.573
H25,-0.262,-0.037,0.162,2.227,-0.283,4.079
H26,0.550,0.936,-0.223,1.350,1.042,2.104
H27,-1.169,-0.074,-1.378,0.443,1.647,-1.294
H28,-3.141,-2.061,1.116,0.362,2.718,-3.380

Bond to hydrogen, length, relaxed length, force on H away from its neighbour:
O1–H18 0.933 0.962 1.587
C2–H19 1.151 1.096 -1.492
C3–H20 1.081 1.093 0.574
C3–H21 1.072 1.093 0.669
C6–H22 1.061 1.080 0.613
C7–H23 1.145 1.080 -1.741
C8–H24 1.037 1.081 1.712
C9–H25 1.084 1.081 -0.134
C10–H26 1.051 1.080 1.097
C11–H27 1.164 1.089 -1.741
O12–H28 1.068 0.959 -3.918

# CC#C/C=C/[C@H](O)[S@](C)=O

Energy above the relaxed shape: 0.234 eV

atom,Fx (eV/Å),Fy (eV/Å),Fz (eV/Å),x (Å),y (Å),z (Å)
C1,-1.376,0.571,0.752,4.516,-0.793,1.824
C2,1.100,-0.149,0.733,3.271,-0.577,1.066
C3,-0.294,0.410,-0.294,2.242,-0.428,0.467
C4,-1.090,-0.826,0.245,1.100,-0.131,-0.307
C5,1.788,0.475,0.416,-0.141,-0.541,0.045
C6,-1.743,0.376,-1.596,-1.324,-0.274,-0.745
O7,-0.027,-0.887,1.304,-1.114,0.370,-2.011
S8,0.056,0.439,-0.428,-2.422,0.969,0.190
C9,1.177,0.419,0.452,-3.973,0.598,-0.729
O10,-0.345,-1.072,0.231,-1.919,2.299,-0.337
H11,-0.070,-0.221,-0.370,4.742,0.070,2.470
H12,0.979,-0.197,-0.654,5.318,-0.965,1.162
H13,0.111,-0.223,0.048,4.385,-1.643,2.481
H14,0.165,0.345,-0.493,1.227,0.337,-1.256
H15,-0.261,-0.241,0.057,-0.252,-1.004,1.013
H16,0.532,0.877,-0.065,-1.954,-1.197,-0.875
H17,-0.053,0.082,-0.065,-1.067,1.317,-1.777
H18,-0.174,-0.210,-0.246,-4.633,1.403,-0.411
H19,-0.166,0.043,-0.069,-4.306,-0.386,-0.409
H20,-0.309,-0.008,0.041,-3.694,0.645,-1.781

Bond to hydrogen, length, relaxed length, force on H away from its neighbour:
C1–H11 1.101 1.090 -0.405
C1–H12 1.054 1.088 1.188
C1–H13 1.082 1.088 0.191
C4–H14 1.066 1.083 0.610
C5–H15 1.079 1.083 0.181
C6–H16 1.125 1.092 -1.010
O7–H17 0.977 0.979 0.061
C9–H18 1.088 1.086 -0.122
C9–H19 1.087 1.088 -0.008
C9–H20 1.089 1.089 -0.119